**Geometry and vibrations (computed, isolated molecules, Å, at the energy minimum)**

O=C(O)N1CSC[C@@H]2CCCC[C@@H](OC(F)(F)F)[C@@]2(CCO)C1, C14H22F3NO4S:

Harmonic vibrations (cm^-1): 21, 45, 57, 66, 73, 89, 114, 134, 143, 154, 168, 173, 192, 202, 220, 240, 270, 280, 291, 299, 324, 338, 369, 380, 407, 413, 433, 447, 456, 497, 508, 543, 546, 568, 581, 621, 626, 635, 664, 696, 710, 734, 771, 788, 798, 812, 826, 846, 854, 871, 892, 922, 941, 961, 965, 974, 999, 1018, 1042, 1063, 1084, 1094, 1105, 1115, 1123, 1140, 1164, 1170, 1187, 1202, 1209, 1234, 1243, 1246, 1255, 1264, 1274, 1285, 1296, 1298, 1302, 1315, 1340, 1345, 1353, 1360, 1374, 1386, 1389, 1395, 1400, 1405, 1410, 1424, 1429, 1469, 1472, 1475, 1477, 1489, 1497, 1501, 1502, 1510, 1520, 1543, 1777, 3019, 3022, 3024, 3035, 3036, 3045, 3053, 3063, 3065, 3066, 3078, 3079, 3083, 3101, 3108, 3109, 3112, 3130, 3134, 3184, 3811, 3852
Zero-point energy: 10.113 eV
Entropy at 298.15 K (vibrations below 60 cm^-1 counted as 60): 639.2 J/(mol K)
Rotational constants (GHz): 0.310, 0.190, 0.167

45
O=C(O)N1CSC[C@@H]2CCCC[C@@H](OC(F)(F)F)[C@@]2(CCO)C1
C -3.13 -1.17 1.46
O -0.58 -2.15 -2.25
H 2.34 2.48 -2.47
H -1.93 -1.93 -0.69
C -1.57 -1.39 -1.56
H -0.14 2.01 2.27
C -2.58 1.16 1.95
C -0.98 -0.04 -1.18
H -4.92 -1.55 1.70
H -2.14 1.28 2.94
H 3.53 0.48 -2.22
C 0.80 2.28 -1.00
H -3.65 1.24 2.02
C 1.13 -0.95 -0.13
O -2.88 -2.34 1.26
C 2.76 -1.79 1.43
C 2.72 0.61 -1.50
O 1.85 -0.86 1.14
C -0.06 0.03 0.05
H 2.82 -1.53 -1.25
H -0.77 -1.58 1.31
C 0.53 1.46 0.27
H 1.49 1.32 0.76
F 3.96 -1.55 0.86
H 3.19 0.94 -0.57
H 1.47 -1.00 -2.21
C -0.25 2.35 1.24
F 2.95 -1.79 2.75
H -0.30 -0.16 2.21
H -0.94 -3.03 -2.41
H 0.72 -1.96 -0.19
C 2.05 -0.76 -1.32
H -2.42 -1.21 -2.23
H 1.21 1.23 -2.87
H -0.46 0.34 -2.06
F 2.40 -3.02 1.06
H 1.24 3.22 -0.66
C 1.76 1.67 -2.04
H 0.17 3.36 1.20
C -0.81 -0.50 1.31
H -1.81 0.65 -1.00
N -2.23 -0.15 1.43
O -4.39 -0.75 1.72
S -2.02 2.54 0.95
H -0.14 2.54 -1.48

O=C(O)N1CSC[C@@H]2CCCC[C@H](OC(F)(F)F)[C@@]2(CCO)C1, C14H22F3NO4S:

Harmonic vibrations (cm^-1): 19, 26, 53, 62, 75, 97, 106, 118, 126, 140, 172, 184, 207, 226, 231, 247, 251, 264, 276, 335, 342, 345, 359, 372, 389, 438, 446, 456, 459, 482, 517, 529, 547, 550, 574, 615, 622, 624, 647, 676, 741, 752, 776, 785, 795, 822, 841, 845, 873, 889, 895, 914, 934, 958, 971, 975, 996, 1039, 1040, 1068, 1078, 1100, 1109, 1112, 1118, 1140, 1144, 1161, 1181, 1188, 1199, 1228, 1241, 1247, 1264, 1268, 1271, 1276, 1284, 1293, 1309, 1313, 1345, 1348, 1356, 1372, 1375, 1384, 1390, 1392, 1401, 1410, 1415, 1422, 1427, 1434, 1468, 1479, 1490, 1491, 1494, 1497, 1500, 1512, 1516, 1524, 1778, 3025, 3029, 3030, 3039, 3041, 3044, 3044, 3050, 3068, 3072, 3079, 3082, 3091, 3095, 3096, 3102, 3119, 3127, 3129, 3181, 3807, 3832
Zero-point energy: 10.107 eV
Entropy at 298.15 K (vibrations below 60 cm^-1 counted as 60): 639.0 J/(mol K)
Rotational constants (GHz): 0.319, 0.201, 0.188

45
O=C(O)N1CSC[C@@H]2CCCC[C@H](OC(F)(F)F)[C@@]2(CCO)C1
C 0.44 0.23 0.32
H 2.02 1.60 -0.31
H 2.23 -1.81 1.50
C -1.94 0.16 1.48
O 3.48 -0.43 0.60
C 0.10 -1.17 -0.26
H 1.62 0.38 -1.51
H -0.44 2.13 2.43
H -1.33 2.15 -4.02
F 1.40 -3.87 -1.15
C -2.68 -0.92 0.70
O -0.24 0.44 -3.04
H -2.30 -2.86 1.57
H 0.85 4.08 -1.46
H -1.39 1.16 -0.29
S 0.49 3.47 0.77
C -1.98 -2.28 0.70
H -0.12 -1.94 1.74
C -0.24 1.58 -2.62
C 2.53 -0.76 1.59
H -0.04 -3.16 0.52
H 0.69 -0.14 2.45
C 0.17 3.36 -1.00
H -1.70 2.79 1.41
O -0.92 2.58 -3.25
H -2.29 -2.85 -0.18
C 1.27 -2.67 -1.74
H -2.81 -0.58 -0.33
C 1.20 1.06 -0.78
F 2.28 -2.55 -2.58
H -0.59 -1.02 -1.09
C 1.31 0.15 1.60
H -2.68 0.89 1.82
C -0.73 2.30 1.39
H -3.69 -1.05 1.10
C -0.90 0.95 0.66
C -0.46 -2.18 0.74
H -0.85 3.67 -1.21
F 0.14 -2.70 -2.42
H 3.03 -0.64 2.55
H 1.66 1.17 1.81
H -1.50 -0.25 2.39
H 3.18 -0.83 -0.22
O 1.34 -1.67 -0.85
N 0.39 2.01 -1.51

O=C(O)NC(=O)C1(OC(F)(F)F)CC1, C6H6F3NO4:

Harmonic vibrations (cm^-1): 41, 46, 56, 101, 141, 156, 178, 258, 274, 308, 379, 392, 417, 462, 494, 546, 632, 640, 670, 674, 708, 753, 779, 785, 835, 846, 904, 955, 958, 985, 1009, 1036, 1078, 1108, 1185, 1209, 1233, 1248, 1263, 1304, 1324, 1349, 1456, 1495, 1496, 1537, 1729, 1874, 3161, 3173, 3262, 3278, 3389, 3626
Zero-point energy: 3.670 eV
Entropy at 298.15 K (vibrations below 60 cm^-1 counted as 60): 467.3 J/(mol K)
Rotational constants (GHz): 1.069, 0.499, 0.384

20
O=C(O)NC(=O)C1(OC(F)(F)F)CC1
C 0.83 0.89 1.86
H -2.05 1.88 -1.42
C 1.79 0.90 0.71
C 1.27 -1.97 -0.17
H 2.69 0.32 0.81
H 1.84 1.79 0.10
H 0.24 1.77 2.04
O -2.81 1.37 -1.77
F 1.20 -1.46 -1.39
H 1.07 0.27 2.71
C -0.59 0.69 -0.24
O -3.49 -0.75 -1.66
C -2.71 0.11 -1.40
O -0.60 1.88 -0.52
F 0.82 -3.21 -0.20
C 0.51 0.12 0.60
H -1.49 -1.15 -0.33
F 2.55 -1.99 0.19
O 0.50 -1.28 0.72
N -1.55 -0.19 -0.63

O=C(O)NC(=O)[C@@]1([N+](=O)[O-])CO[C@@H]2NCC[C@@H](S)[C@H]21, C9H13N3O6S:

Harmonic vibrations (cm^-1): 29, 42, 56, 71, 118, 139, 142, 147, 164, 180, 204, 229, 263, 277, 299, 350, 359, 382, 407, 454, 467, 480, 514, 524, 605, 635, 645, 659, 663, 707, 710, 772, 776, 803, 828, 842, 869, 880, 900, 922, 953, 969, 991, 1004, 1042, 1083, 1093, 1105, 1124, 1136, 1145, 1163, 1189, 1236, 1245, 1254, 1262, 1270, 1287, 1306, 1332, 1363, 1367, 1375, 1384, 1397, 1410, 1445, 1478, 1482, 1485, 1517, 1518, 1532, 1609, 1737, 1875, 2715, 2895, 2965, 3046, 3056, 3075, 3081, 3106, 3114, 3178, 3435, 3527, 3577
Zero-point energy: 6.661 eV
Entropy at 298.15 K (vibrations below 60 cm^-1 counted as 60): 551.9 J/(mol K)
Rotational constants (GHz): 0.499, 0.312, 0.249

32
O=C(O)NC(=O)[C@@]1([N+](=O)[O-])CO[C@@H]2NCC[C@@H](S)[C@H]21
H -3.26 0.91 -0.20
H 2.28 2.23 0.95
H -2.34 2.64 1.24
O 3.21 0.25 1.66
N 1.91 -1.53 -1.07
H -1.86 0.14 -1.77
S -1.34 -1.07 -1.54
O 1.80 -1.40 1.76
N -1.98 1.70 1.32
H -0.17 0.07 1.85
C -0.20 0.18 0.76
H 1.48 2.28 -0.65
O 1.69 0.52 -2.02
C 1.41 1.92 0.38
H 1.83 -2.08 -0.23
C -2.46 -0.69 1.00
H -3.88 0.86 1.45
C 1.65 -0.20 -1.04
H 2.03 -0.69 -3.19
N 2.17 -0.30 1.35
H -2.30 -0.89 2.06
H -0.74 -1.90 0.54
H -0.93 1.77 -0.53
C -2.98 0.73 0.85
C 1.27 0.38 0.33
O 2.20 -1.64 -3.37
O 0.24 2.41 1.02
C -0.78 1.57 0.55
O 2.26 -3.50 -2.13
C 2.14 -2.32 -2.24
C -1.13 -0.92 0.26
H -3.21 -1.39 0.63

O=C(O)NC(=O)[C@@]1([N+](=O)[O-])CO[C@@H]2NCC[C@H](S)[C@H]21, C9H13N3O6S:

Harmonic vibrations (cm^-1): 25, 45, 50, 63, 91, 121, 124, 133, 169, 194, 210, 243, 275, 285, 298, 329, 337, 376, 383, 427, 451, 466, 497, 530, 550, 603, 630, 696, 698, 741, 750, 764, 778, 810, 836, 847, 878, 896, 923, 932, 956, 967, 982, 1027, 1046, 1076, 1086, 1115, 1126, 1150, 1159, 1193, 1196, 1221, 1242, 1254, 1257, 1267, 1295, 1311, 1340, 1360, 1369, 1372, 1380, 1407, 1418, 1448, 1478, 1483, 1485, 1510, 1512, 1547, 1610, 1728, 1874, 2696, 2895, 2955, 3041, 3053, 3074, 3081, 3108, 3112, 3141, 3432, 3505, 3526
Zero-point energy: 6.653 eV
Entropy at 298.15 K (vibrations below 60 cm^-1 counted as 60): 558.2 J/(mol K)
Rotational constants (GHz): 0.453, 0.300, 0.276

32
O=C(O)NC(=O)[C@@]1([N+](=O)[O-])CO[C@@H]2NCC[C@H](S)[C@H]21
O -2.42 1.47 -3.19
C 1.56 -0.82 -0.19
H 0.44 -0.95 1.58
C 0.36 1.08 0.93
C -2.71 1.67 -1.92
H -1.82 0.70 -3.27
O -3.40 2.55 -1.50
C 1.70 1.40 1.60
H -2.35 0.93 -0.04
S -1.05 1.65 1.93
H 2.91 1.44 -0.18
N -1.92 -1.57 0.71
O -1.73 -1.73 1.90
H 1.79 2.47 1.75
C -0.76 -1.11 -0.15
O -0.93 -0.52 -2.46
O 1.36 -2.19 -0.40
C 0.35 -0.40 0.64
H 3.56 -0.90 0.04
H -0.97 0.68 2.85
H -0.35 -3.26 -0.08
C -0.02 -2.39 -0.64
H -0.22 -2.53 -1.70
C 2.88 0.89 0.77
H 0.27 1.66 0.00
C -1.30 -0.28 -1.32
H 3.81 1.08 1.30
H 1.55 -0.29 -1.16
N 2.76 -0.56 0.55
N -2.13 0.74 -1.01
O -2.95 -1.82 0.11
H 1.72 0.92 2.58

O=C(O)NC(=O)c1ccccc1, C8H7NO3:

Harmonic vibrations (cm^-1): 43, 73, 117, 136, 198, 289, 319, 408, 426, 459, 513, 610, 625, 641, 699, 706, 720, 781, 810, 861, 870, 915, 946, 964, 998, 1017, 1019, 1050, 1104, 1140, 1178, 1205, 1257, 1288, 1333, 1357, 1480, 1497, 1515, 1544, 1630, 1652, 1720, 1867, 3182, 3192, 3203, 3212, 3218, 3344, 3649
Zero-point energy: 3.904 eV
Entropy at 298.15 K (vibrations below 60 cm^-1 counted as 60): 412.5 J/(mol K)
Rotational constants (GHz): 2.636, 0.496, 0.423

19
O=C(O)NC(=O)c1ccccc1
C 0.96 -0.80 -0.20
O 2.29 -3.24 -0.55
H 2.58 -2.30 -0.51
C -1.94 1.41 0.84
H -0.65 -2.08 -0.21
H -2.90 1.32 1.33
N 0.35 -2.02 -0.25
H -2.07 3.53 0.58
C -1.17 0.27 0.64
C -0.22 2.76 -0.18
O 2.17 -0.67 -0.35
C 0.98 -3.28 -0.43
H 1.53 1.69 -0.83
H 0.14 3.72 -0.50
C 0.56 1.62 -0.37
C 0.08 0.38 0.03
H -1.54 -0.68 1.00
O 0.31 -4.27 -0.45
C -1.47 2.65 0.43